Conformers, calculated (isolated molecules, atoms numbered as in the SMILES, hydrogens last, ±0.004 eV):

**CC(=O)O[C@@H]1C=C1[S@@](C)=O**

| conformer | shape | relative energy (eV) |
| --- | --- | --- |
| 1 | C1-C2-O4-C5 176°; C2-O4-C5-C6 149°; C6-C7-S8-C9 -134° | 0.000 |
| 2 | C1-C2-O4-C5 -173°; C2-O4-C5-C6 146°; C6-C7-S8-C9 155° | 0.083 |
| 3 | C1-C2-O4-C5 -178°; C2-O4-C5-C6 -94°; C6-C7-S8-C9 90° | 0.183 |

**CC(=O)O[C@@H]1C=C1[N+](=O)[O-]**

| conformer | shape | relative energy (eV) |
| --- | --- | --- |
| 1 | C1-C2-O4-C5 -177°; C2-O4-C5-C6 -90°; C6-C7-N8-O9 0° | 0.000 |
| 2 | C1-C2-O4-C5 -178°; C2-O4-C5-C6 -96°; C6-C7-N8-O9 0° | 0.001 |
| 3 | C1-C2-O4-C5 -177°; C2-O4-C5-C6 174°; C6-C7-N8-O9 23° | 0.032 |
| 4 | C1-C2-O4-C5 -180°; C2-O4-C5-C6 173°; C6-C7-N8-O9 -160° | 0.033 |
| 5 | C1-C2-O4-C5 -179°; C2-O4-C5-C6 85°; C6-C7-N8-O9 150° | 0.051 |